Calculated heats of reaction (isolated molecules, 298.15 K, from a machine-learned potential, ±0.6 kcal/mol):

reaction: type; heat of reaction (kcal/mol)
CSc1cc(N)cc(S)c1 + ClCl -> Nc1cc(S)cc(SCCl)c1 + Cl: chlorination of a saturated carbon; -26.4
CC(=O)NCC(O)O -> CC(=O)NCC(=O)O + [H][H]: loss of hydrogen from the alcohol; 4.7